## Conformers, calculated (isolated molecules, atoms numbered as in the SMILES, hydrogens last, ±0.4 kJ/mol)

### O=S(=O)(C1CCCCCC1)[C@H]1CCC[C@H]2[C@H](CCC[C@H]3CC[C@@H]32)C1

conformer,shape,ΔE (kJ/mol)
1,O1-S2-C4-C5 71°; O1-S2-C11-C12 171°,0.0
2,O1-S2-C4-C5 175°; O1-S2-C11-C12 -79°,4.5
3,O1-S2-C4-C5 69°; O1-S2-C11-C12 176°,7.6
4,O1-S2-C4-C5 70°; O1-S2-C11-C12 33°,10.6
5,O1-S2-C4-C5 158°; O1-S2-C11-C12 173°,11.2

### CO[C@H]1C[C@@H]1CCO

conformer,shape,ΔE (kJ/mol)
1,C1-O2-C3-C4 83°; C4-C5-C6-C7 -158°; C5-C6-C7-O8 61°; C6-C7-O8-H20 -61°,0.0
2,C1-O2-C3-C4 83°; C4-C5-C6-C7 87°; C5-C6-C7-O8 -63°; C6-C7-O8-H20 54°,2.7
3,C1-O2-C3-C4 -149°; C4-C5-C6-C7 -153°; C5-C6-C7-O8 -62°; C6-C7-O8-H20 -178°,3.1
4,C1-O2-C3-C4 82°; C4-C5-C6-C7 -148°; C5-C6-C7-O8 -60°; C6-C7-O8-H20 71°,3.5
5,C1-O2-C3-C4 -150°; C4-C5-C6-C7 83°; C5-C6-C7-O8 64°; C6-C7-O8-H20 -176°,4.4

### O=S(=O)(Nc1ncco1)[C@]12CCNC[C@H]1[C@H]1CCC[C@H]1CC2

conformer,shape,ΔE (kJ/mol)
1,O1-S2-N4-C5 -140°; S2-N4-C5-N6 -59°; O1-S2-C10-C11 -173°; S2 on C10 axial; C22 on C10 equatorial; C16 on C15 axial; S2 on C10 equatorial; C11 on C10 axial; C14 on C15 equatorial; C17 on C16 axial; C19 on C20 equatorial,0.0
2,O1-S2-N4-C5 133°; S2-N4-C5-N6 -122°; O1-S2-C10-C11 -68°; S2 on C10 axial; C22 on C10 equatorial; C16 on C15 axial; S2 on C10 equatorial; C11 on C10 axial; C14 on C15 equatorial; C17 on C16 axial; C19 on C20 equatorial,1.6
3,O1-S2-N4-C5 8°; S2-N4-C5-N6 65°; O1-S2-C10-C11 -177°; S2 on C10 axial; C22 on C10 equatorial; C16 on C15 axial; S2 on C10 equatorial; C11 on C10 axial; C14 on C15 equatorial; C17 on C16 axial; C19 on C20 equatorial,4.2
4,O1-S2-N4-C5 137°; S2-N4-C5-N6 61°; O1-S2-C10-C11 48°; S2 on C10 axial; C22 on C10 equatorial; C16 on C15 axial; S2 on C10 equatorial; C11 on C10 axial; C14 on C15 equatorial; C17 on C16 axial; C19 on C20 equatorial,5.7

### O=S(=O)(Nc1ncco1)[C@]12CCNC[C@H]1[C@@H]1CCC[C@H]1CC2

conformer,shape,ΔE (kJ/mol)
1,O1-S2-N4-C5 5°; S2-N4-C5-N6 -124°; O1-S2-C10-C11 65°; S2 on C10 axial; C22 on C10 equatorial; C16 on C15 axial; S2 on C10 equatorial; C11 on C10 axial; C14 on C15 equatorial; C17 on C16 equatorial; C19 on C20 equatorial,0.0
2,O1-S2-N4-C5 2°; S2-N4-C5-N6 -124°; O1-S2-C10-C11 -179°; S2 on C10 axial; C22 on C10 equatorial; C16 on C15 axial; S2 on C10 equatorial; C11 on C10 axial; C14 on C15 equatorial; C17 on C16 equatorial; C19 on C20 equatorial,1.9
3,O1-S2-N4-C5 4°; S2-N4-C5-N6 -128°; O1-S2-C10-C11 -62°; S2 on C10 axial; C22 on C10 equatorial; C16 on C15 axial; S2 on C10 equatorial; C11 on C10 axial; C14 on C15 equatorial; C17 on C16 equatorial; C19 on C20 equatorial,10.4

### O=S(=O)(Nc1ncco1)[C@]12CCNC[C@@H]1[C@H]1CCC[C@H]1CC2

conformer,shape,ΔE (kJ/mol)
1,O1-S2-N4-C5 -139°; S2-N4-C5-N6 -62°; O1-S2-C10-C11 -166°,0.0
2,O1-S2-N4-C5 -139°; S2-N4-C5-N6 -64°; O1-S2-C10-C11 -167°,4.9
3,O1-S2-N4-C5 -4°; S2-N4-C5-N6 -120°; O1-S2-C10-C11 -169°,7.2
4,O1-S2-N4-C5 -137°; S2-N4-C5-N6 -54°; O1-S2-C10-C11 -44°,12.7

### O=S(=O)(Nc1ncco1)[C@]12CCNC[C@@H]1[C@H]1CCC[C@@H]1CC2

conformer,shape,ΔE (kJ/mol)
1,O1-S2-N4-C5 131°; S2-N4-C5-N6 -122°; O1-S2-C10-C11 52°; S2 on C10 axial; C22 on C10 equatorial; C16 on C15 equatorial; S2 on C10 axial; C11 on C10 equatorial; C14 on C15 equatorial; C17 on C16 equatorial; C19 on C20 equatorial,0.0
2,O1-S2-N4-C5 -139°; S2-N4-C5-N6 -62°; O1-S2-C10-C11 -167°; S2 on C10 axial; C22 on C10 equatorial; C16 on C15 equatorial; S2 on C10 axial; C11 on C10 equatorial; C14 on C15 equatorial; C17 on C16 equatorial; C19 on C20 equatorial,0.5
3,O1-S2-N4-C5 10°; S2-N4-C5-N6 61°; O1-S2-C10-C11 -174°; S2 on C10 axial; C22 on C10 equatorial; C16 on C15 equatorial; S2 on C10 axial; C11 on C10 equatorial; C14 on C15 equatorial; C17 on C16 equatorial; C19 on C20 equatorial,1.3
4,O1-S2-N4-C5 131°; S2-N4-C5-N6 -123°; O1-S2-C10-C11 52°; S2 on C10 axial; C22 on C10 equatorial; C16 on C15 equatorial; S2 on C10 axial; C11 on C10 equatorial; C14 on C15 equatorial; C17 on C16 equatorial; C19 on C20 equatorial,3.5
5,O1-S2-N4-C5 -10°; S2-N4-C5-N6 -61°; O1-S2-C10-C11 56°; S2 on C10 axial; C22 on C10 equatorial; C16 on C15 equatorial; S2 on C10 axial; C11 on C10 equatorial; C14 on C15 equatorial; C17 on C16 equatorial; C19 on C20 equatorial,3.8